Relaxed molecules: computed positions (Å); atoms in the order of the SMILES, hydrogens last

## CC/C(CCCO)=N\O

22
CC/C(CCCO)=N\O
C -0.358 -1.093 2.592
C 0.290 -1.067 1.207
C -0.441 -0.132 0.294
C 0.048 1.274 0.113
C 1.211 1.358 -0.882
C 0.884 0.677 -2.206
O -0.344 1.117 -2.757
N -1.481 -0.446 -0.385
O -1.852 -1.790 -0.182
H -1.382 -1.453 2.523
H -0.375 -0.096 3.033
H 0.195 -1.748 3.262
H 0.290 -2.069 0.781
H 1.325 -0.732 1.288
H -0.775 1.889 -0.247
H 0.360 1.671 1.080
H 1.439 2.410 -1.056
H 2.110 0.894 -0.466
H 0.871 -0.408 -2.071
H 1.653 0.907 -2.941
H -1.046 0.712 -2.235
H -2.623 -1.873 -0.747

Bonds of each atom but hydrogen, with their lengths:
C1: C2 1.529, H10 1.088, H11 1.090, H12 1.088
C2: C1 1.529, C3 1.497, H13 1.089, H14 1.091
C3: C2 1.497, C4 1.500, N8 1.281
C4: C3 1.500, C5 1.533, H15 1.089, H16 1.091
C5: C4 1.533, C6 1.524, H17 1.090, H18 1.094
C6: C5 1.524, O7 1.416, H19 1.093, H20 1.088
O7: C6 1.416, H21 0.964
N8: C3 1.281, O9 1.409
O9: N8 1.409, H22 0.959

Double bond: C3=N8

Angles: C1–C2–C3 111°, C2–C3–C4 120°, C2–C3–N8 125°, C4–C3–N8 116°, C3–C4–C5 112°, C4–C5–C6 112°, C5–C6–O7 113°, C3–N8–O9 112°

## CC(=O)[C@@H]1C(=O)OC[C@@H]1Br

17
CC(=O)[C@@H]1C(=O)OC[C@@H]1Br
C 1.076 0.748 2.022
C -0.153 0.981 1.204
O -0.847 1.966 1.309
C -0.580 -0.060 0.166
C 0.147 -1.395 0.096
O 0.624 -2.031 0.987
O 0.142 -1.829 -1.189
C -0.555 -0.899 -2.027
C -0.533 0.420 -1.275
Br 1.135 1.365 -1.641
H 0.966 -0.168 2.600
H 1.241 1.602 2.669
H 1.932 0.598 1.363
H -1.625 -0.296 0.396
H -1.585 -1.241 -2.150
H -0.055 -0.866 -2.989
H -1.328 1.104 -1.544

Bonds of each atom but hydrogen, with their lengths:
C1: C2 1.495, H11 1.089, H12 1.084, H13 1.091
C2: C1 1.495, O3 1.209, C4 1.531
O3: C2 1.209
C4: C2 1.531, C5 1.522, C9 1.520, H14 1.096
C5: C4 1.522, O6 1.194, O7 1.356
O6: C5 1.194
O7: C5 1.356, C8 1.433
C8: O7 1.433, C9 1.518, H15 1.092, H16 1.085
C9: C4 1.520, C8 1.518, Br10 1.952, H17 1.083
Br10: C9 1.952

Double bonds: C2=O3, C5=O6

Angles: C1–C2–O3 123°, C1–C2–C4 120°, O3–C2–C4 117°, C2–C4–C5 120°, C2–C4–C9 115°, C5–C4–C9 103°, C4–C5–O6 129°, C4–C5–O7 109°, O6–C5–O7 123°, C5–O7–C8 110°, O7–C8–C9 105°, C4–C9–C8 101°, C4–C9–Br10 111°, C8–C9–Br10 110°

## COOC(=O)Cc1cccs1

19
COOC(=O)Cc1cccs1
C -0.821 -3.071 -0.269
O 0.501 -3.077 -0.788
O 0.800 -1.714 -1.141
C 1.352 -1.045 -0.086
O 1.557 -1.507 0.995
C 1.596 0.386 -0.516
C 0.426 1.248 -0.147
C 0.344 2.141 0.884
C -0.927 2.774 0.970
C -1.787 2.342 0.002
S -1.059 1.171 -1.013
H -0.872 -2.500 0.656
H -1.030 -4.119 -0.070
H -1.521 -2.681 -1.007
H 2.476 0.735 0.018
H 1.789 0.421 -1.586
H 1.167 2.333 1.556
H -1.187 3.512 1.712
H -2.804 2.648 -0.170

Bonds of each atom but hydrogen, with their lengths:
C1: O2 1.420, H12 1.088, H13 1.087, H14 1.089
O2: C1 1.420, O3 1.439
O3: O2 1.439, C4 1.366
C4: O3 1.366, O5 1.193, C6 1.514
O5: C4 1.193
C6: C4 1.514, C7 1.499, H15 1.087, H16 1.088
C7: C6 1.499, C8 1.366, S11 1.721
C8: C7 1.366, C9 1.423, H17 1.080
C9: C8 1.423, C10 1.365, H18 1.078
C10: C9 1.365, S11 1.712, H19 1.076
S11: C7 1.721, C10 1.712

Double bond: C4=O5
Aromatic bonds: C7:C8, C7:S11, C8:C9, C9:C10, C10:S11

Angles: C1–O2–O3 106°, O2–O3–C4 111°, O3–C4–O5 125°, O3–C4–C6 108°, O5–C4–C6 127°, C4–C6–C7 110°, C6–C7–C8 127°, C6–C7–S11 122°, C8–C7–S11 111°, C7–C8–C9 113°, C8–C9–C10 112°, C9–C10–S11 112°, C7–S11–C10 92°

## Cc1ccc(N2C[C@@H]2S(C)(=O)=O)cc1

27
Cc1ccc(N2C[C@@H]2S(C)(=O)=O)cc1
C -1.664 2.473 3.491
C -1.206 1.592 2.363
C -2.051 0.628 1.816
C -1.626 -0.205 0.788
C -0.337 -0.079 0.285
N 0.135 -0.956 -0.727
C -0.647 -1.127 -1.946
C 0.617 -0.356 -1.948
S 2.162 -0.944 -2.577
C 2.170 -2.664 -2.193
O 3.187 -0.309 -1.800
O 2.140 -0.783 -4.000
C 0.525 0.875 0.819
C 0.086 1.700 1.846
H -1.505 1.987 4.454
H -2.725 2.697 3.406
H -1.116 3.413 3.500
H -3.059 0.528 2.197
H -2.293 -0.952 0.377
H -0.682 -2.132 -2.340
H -1.556 -0.546 -2.044
H 0.564 0.722 -2.059
H 1.408 -3.174 -2.775
H 3.159 -3.007 -2.489
H 2.018 -2.789 -1.126
H 1.531 0.962 0.428
H 0.760 2.445 2.250

Bonds of each atom but hydrogen, with their lengths:
C1: C2 1.503, H15 1.090, H16 1.088, H17 1.088
C2: C1 1.503, C3 1.394, C14 1.396
C3: C2 1.394, C4 1.390, H18 1.082
C4: C3 1.390, C5 1.389, H19 1.083
C5: C4 1.389, N6 1.420, C13 1.392
N6: C5 1.420, C7 1.458, C8 1.443
C7: N6 1.458, C8 1.481, H20 1.080, H21 1.083
C8: N6 1.443, C7 1.481, S9 1.769, H22 1.085
S9: C8 1.769, C10 1.762, O11 1.434, O12 1.432
C10: S9 1.762, H23 1.086, H24 1.088, H25 1.085
O11: S9 1.434
O12: S9 1.432
C13: C5 1.392, C14 1.389, H26 1.083
C14: C2 1.396, C13 1.389, H27 1.083

Double bonds: S9=O11, S9=O12
Aromatic bonds: C2:C3, C2:C14, C3:C4, C4:C5, C5:C13, C13:C14

Angles: C1–C2–C3 121°, C1–C2–C14 121°, C3–C2–C14 118°, C2–C3–C4 121°, C3–C4–C5 120°, C4–C5–N6 121°, C4–C5–C13 120°, N6–C5–C13 119°, C5–N6–C7 119°, C5–N6–C8 117°, C7–N6–C8 61°, N6–C7–C8 59°, N6–C8–C7 60°, N6–C8–S9 117°, C7–C8–S9 125°, C8–S9–C10 105°, C8–S9–O11 107°, C8–S9–O12 108°, C10–S9–O11 108°, C10–S9–O12 109°, O11–S9–O12 120°, C5–C13–C14 120°, C2–C14–C13 121°

## C#C/C=C/OOC

13
C#C/C=C/OOC
C -1.098 -1.467 3.051
C -0.693 -1.133 1.963
C -0.248 -0.750 0.667
C 0.925 -0.126 0.511
O 1.485 0.308 -0.647
O 0.619 -0.004 -1.759
C 0.048 1.235 -2.149
H -1.446 -1.766 4.008
H -0.863 -0.982 -0.187
H 1.585 0.111 1.333
H 0.824 1.940 -2.440
H -0.574 0.986 -3.005
H -0.563 1.648 -1.348

Bonds of each atom but hydrogen, with their lengths:
C1: C2 1.208, H8 1.061
C2: C1 1.208, C3 1.423
C3: C2 1.423, C4 1.338, H9 1.078
C4: C3 1.338, O5 1.358, H10 1.080
O5: C4 1.358, O6 1.444
O6: O5 1.444, C7 1.419
C7: O6 1.419, H11 1.088, H12 1.087, H13 1.089

Double bond: C3=C4
Triple bond: C1#C2

Angles: C1–C2–C3 179°, C2–C3–C4 120°, C3–C4–O5 128°, C4–O5–O6 110°, O5–O6–C7 105°

## CO[SiH2]CCO

16
CO[SiH2]CCO
C 2.164 -0.274 0.552
O 1.385 0.719 -0.105
Si 0.308 0.308 -1.280
C -1.190 -0.528 -0.550
C -1.826 0.270 0.588
O -0.967 0.388 1.712
H 1.533 -0.920 1.165
H 2.708 -0.883 -0.171
H 2.880 0.232 1.194
H -0.083 1.583 -1.905
H 0.962 -0.579 -2.268
H -0.933 -1.527 -0.190
H -1.922 -0.662 -1.354
H -2.130 1.259 0.231
H -2.718 -0.232 0.957
H -0.170 0.843 1.423

Bonds of each atom but hydrogen, with their lengths:
C1: O2 1.423, H7 1.091, H8 1.091, H9 1.087
O2: C1 1.423, Si3 1.646
Si3: O2 1.646, C4 1.864, H10 1.473, H11 1.480
C4: Si3 1.864, C5 1.529, H12 1.093, H13 1.096
C5: C4 1.529, O6 1.420, H14 1.095, H15 1.088
O6: C5 1.420, H16 0.962

Angles: C1–O2–Si3 121°, O2–Si3–C4 111°, Si3–C4–C5 113°, C4–C5–O6 112°

## C=C/C=C(\C(=O)N(C)C)c1ccc(OC)cc1

34
C=C/C=C(\C(=O)N(C)C)c1ccc(OC)cc1
C 1.710 1.932 -4.118
C 0.882 1.787 -3.075
C 1.204 0.973 -1.920
C 0.382 0.779 -0.871
C -0.938 1.501 -0.806
O -0.996 2.650 -0.384
N -2.035 0.806 -1.204
C -3.343 1.416 -1.095
C -2.010 -0.563 -1.667
C 0.710 -0.070 0.285
C 1.603 -1.147 0.180
C 1.914 -1.929 1.275
C 1.330 -1.663 2.516
O 1.699 -2.485 3.531
C 1.127 -2.231 4.801
C 0.428 -0.611 2.641
C 0.125 0.171 1.528
H 2.673 1.438 -4.139
H 1.448 2.550 -4.964
H -0.071 2.304 -3.073
H 2.185 0.509 -1.911
H -3.225 2.427 -0.723
H -3.968 0.843 -0.408
H -3.828 1.437 -2.071
H -2.493 -0.633 -2.643
H -2.545 -1.211 -0.970
H -0.989 -0.914 -1.760
H 2.046 -1.385 -0.778
H 2.599 -2.761 1.194
H 1.549 -2.970 5.472
H 0.042 -2.341 4.773
H 1.381 -1.230 5.153
H -0.038 -0.382 3.587
H -0.560 1.001 1.641

Bonds of each atom but hydrogen, with their lengths:
C1: C2 1.340, H18 1.083, H19 1.080
C2: C1 1.340, C3 1.449, H20 1.084
C3: C2 1.449, C4 1.347, H21 1.085
C4: C3 1.347, C5 1.506, C10 1.471
C5: C4 1.506, O6 1.225, N7 1.358
O6: C5 1.225
N7: C5 1.358, C8 1.447, C9 1.445
C8: N7 1.447, H22 1.084, H23 1.091, H24 1.090
C9: N7 1.445, H25 1.091, H26 1.092, H27 1.084
C10: C4 1.471, C11 1.403, C17 1.395
C11: C10 1.403, C12 1.381, H28 1.082
C12: C11 1.381, C13 1.397, H29 1.081
C13: C12 1.397, O14 1.357, C16 1.391
O14: C13 1.357, C15 1.416
C15: O14 1.416, H30 1.084, H31 1.091, H32 1.091
C16: C13 1.391, C17 1.394, H33 1.079
C17: C10 1.395, C16 1.394, H34 1.082

Double bonds: C1=C2, C3=C4, C5=O6
Aromatic bonds: C10:C11, C10:C17, C11:C12, C12:C13, C13:C16, C16:C17

Angles: C1–C2–C3 123°, C2–C3–C4 124°, C3–C4–C5 120°, C3–C4–C10 124°, C5–C4–C10 116°, C4–C5–O6 120°, C4–C5–N7 117°, O6–C5–N7 123°, C5–N7–C8 119°, C5–N7–C9 124°, C8–N7–C9 116°, C4–C10–C11 122°, C4–C10–C17 120°, C11–C10–C17 118°, C10–C11–C12 121°, C11–C12–C13 120°, C12–C13–O14 116°, C12–C13–C16 120°, O14–C13–C16 125°, C13–O14–C15 117°, C13–C16–C17 120°, C10–C17–C16 122°

## C=C[C@@H](O/C=C/C(F)(F)F)C(N)=O

21
C=C[C@@H](O/C=C/C(F)(F)F)C(N)=O
C 2.738 -0.728 -1.653
C 1.463 -0.523 -1.971
C 0.365 -0.291 -0.977
O 0.913 -0.284 0.333
C 0.037 -0.407 1.352
C -1.295 -0.439 1.273
C -2.117 -0.586 2.500
F -2.967 0.440 2.645
F -2.867 -1.697 2.460
F -1.382 -0.649 3.617
C -0.347 1.020 -1.328
N 0.129 2.115 -0.703
O -1.239 1.027 -2.153
H 3.475 -0.884 -2.426
H 3.065 -0.749 -0.625
H 1.136 -0.504 -3.002
H -0.385 -1.080 -1.064
H 0.550 -0.477 2.299
H -1.854 -0.351 0.354
H 0.864 2.043 -0.025
H -0.282 3.006 -0.910

Bonds of each atom but hydrogen, with their lengths:
C1: C2 1.330, H14 1.079, H15 1.079
C2: C1 1.330, C3 1.499, H16 1.082
C3: C2 1.499, O4 1.420, C11 1.533, H17 1.092
O4: C3 1.420, C5 1.349
C5: O4 1.349, C6 1.335, H18 1.079
C6: C5 1.335, C7 1.484, H19 1.079
C7: C6 1.484, F8 1.340, F9 1.341, F10 1.339
F8: C7 1.340
F9: C7 1.341
F10: C7 1.339
C11: C3 1.533, N12 1.348, O13 1.215
N12: C11 1.348, H20 1.003, H21 1.003
O13: C11 1.215

Double bonds: C1=C2, C5=C6, C11=O13

Angles: C1–C2–C3 125°, C2–C3–O4 109°, C2–C3–C11 109°, O4–C3–C11 113°, C3–O4–C5 116°, O4–C5–C6 127°, C5–C6–C7 120°, C6–C7–F8 111°, C6–C7–F9 112°, C6–C7–F10 113°, F8–C7–F9 106°, F8–C7–F10 107°, F9–C7–F10 107°, C3–C11–N12 115°, C3–C11–O13 120°, N12–C11–O13 125°